Bond lengths and angles of CC(C)(C=O)CC1CC1 (computed, gas phase, atoms numbered as in the SMILES, hydrogens last)

bond	length (Å)
C1-C2	1.532
C2-C3	1.520
C2-C4	1.513
C4=O5	1.206
C2-C6	1.539
C6-C7	1.506
C7-C8	1.502
C8-C9	1.504
C9-C7	1.502

angle	value (degrees)
C1-C2-C3	110.7
C1-C2-C4	106.8
C1-C2-C6	108.5
C3-C2-C4	110.8
C3-C2-C6	112.6
C4-C2-C6	107.2
C2-C4-O5	125.6
C2-C6-C7	114.9
C6-C7-C8	118.8
C6-C7-C9	119.9
C8-C7-C9	60.1
C7-C8-C9	59.9
C8-C9-C7	59.9